**Computed bond strengths (gas phase, 298.15 K, machine-learned potential, ±2 kJ/mol)**

CCCC(=O)OCC(N)=O

{"bond": "C-O", "radicals_formed": "CCCC([O])=O + [CH2]C(N)=O", "bond_dissociation_enthalpy_kj_per_mol": 355}
{"bond": "C-C", "radicals_formed": "[CH2]OC(=O)CCC + N[C]=O", "bond_dissociation_enthalpy_kj_per_mol": 359}
{"bond": "C-C", "radicals_formed": "[CH2]C (ethyl radical) + [CH2]C(=O)OCC(N)=O", "bond_dissociation_enthalpy_kj_per_mol": 359}
{"bond": "C-C", "radicals_formed": "[CH3] (methyl radical) + [CH2]CC(=O)OCC(N)=O", "bond_dissociation_enthalpy_kj_per_mol": 376}
{"bond": "C-H", "radicals_formed": "CCCC(=O)O[CH]C(N)=O + [H] (hydrogen atom)", "bond_dissociation_enthalpy_kj_per_mol": 388}
{"bond": "C-H", "radicals_formed": "CC[CH]C(=O)OCC(N)=O + [H] (hydrogen atom)", "bond_dissociation_enthalpy_kj_per_mol": 394}
{"bond": "C-C", "radicals_formed": "[CH2]CC + NC(=O)CO[C]=O", "bond_dissociation_enthalpy_kj_per_mol": 396}
{"bond": "C-O", "radicals_formed": "CCC[C]=O + NC(=O)C[O]", "bond_dissociation_enthalpy_kj_per_mol": 411}
{"bond": "C-H", "radicals_formed": "C[CH]CC(=O)OCC(N)=O + [H] (hydrogen atom)", "bond_dissociation_enthalpy_kj_per_mol": 415}
{"bond": "C-N", "radicals_formed": "CCCC(=O)OC[C]=O + [NH2] (amino radical)", "bond_dissociation_enthalpy_kj_per_mol": 418}
{"bond": "C-H", "radicals_formed": "[CH2]CCC(=O)OCC(N)=O + [H] (hydrogen atom)", "bond_dissociation_enthalpy_kj_per_mol": 426}
{"bond": "N-H", "radicals_formed": "CCCC(=O)OCC([NH])=O + [H] (hydrogen atom)", "bond_dissociation_enthalpy_kj_per_mol": 474}

CCCC(=O)OCCO

{"bond": "C-C", "radicals_formed": "[CH2]C (ethyl radical) + [CH2]C(=O)OCCO", "bond_dissociation_enthalpy_kj_per_mol": 359}
{"bond": "C-C", "radicals_formed": "[CH2]OC(=O)CCC + [CH2]O", "bond_dissociation_enthalpy_kj_per_mol": 365}
{"bond": "C-O", "radicals_formed": "CCCC([O])=O + [CH2]CO", "bond_dissociation_enthalpy_kj_per_mol": 378}
{"bond": "C-C", "radicals_formed": "[CH3] (methyl radical) + [CH2]CC(=O)OCCO", "bond_dissociation_enthalpy_kj_per_mol": 381}
{"bond": "C-H", "radicals_formed": "CCCC(=O)OC[CH]O + [H] (hydrogen atom)", "bond_dissociation_enthalpy_kj_per_mol": 382}
{"bond": "C-C", "radicals_formed": "[CH2]CC + O=[C]OCCO", "bond_dissociation_enthalpy_kj_per_mol": 394}
{"bond": "C-H", "radicals_formed": "CC[CH]C(=O)OCCO + [H] (hydrogen atom)", "bond_dissociation_enthalpy_kj_per_mol": 396}
{"bond": "C-O", "radicals_formed": "[CH2]COC(=O)CCC + [OH] (hydroxyl radical)", "bond_dissociation_enthalpy_kj_per_mol": 401}
{"bond": "C-H", "radicals_formed": "C[CH]CC(=O)OCCO + [H] (hydrogen atom)", "bond_dissociation_enthalpy_kj_per_mol": 415}
{"bond": "C-H", "radicals_formed": "CCCC(=O)O[CH]CO + [H] (hydrogen atom)", "bond_dissociation_enthalpy_kj_per_mol": 416}
{"bond": "C-O", "radicals_formed": "CCC[C]=O + [O]CCO", "bond_dissociation_enthalpy_kj_per_mol": 419}
{"bond": "C-H", "radicals_formed": "[CH2]CCC(=O)OCCO + [H] (hydrogen atom)", "bond_dissociation_enthalpy_kj_per_mol": 426}
{"bond": "O-H", "radicals_formed": "CCCC(=O)OCC[O] + [H] (hydrogen atom)", "bond_dissociation_enthalpy_kj_per_mol": 447}